# Conformers of COCCCN(C)C (calculated, isolated molecules, atoms numbered as in the SMILES, hydrogens last, from a machine-learned potential, ±0.1 kcal/mol)

| conformer | shape | energy above the lowest (kcal/mol) |
| --- | --- | --- |
| 1 | C1-O2-C3-C4 176°; O2-C3-C4-C5 -63°; C3-C4-C5-N6 -61°; C4-C5-N6-C7 166° | 0.00 |
| 2 | C1-O2-C3-C4 180°; O2-C3-C4-C5 174°; C3-C4-C5-N6 55°; C4-C5-N6-C7 66° | 0.37 |
| 3 | C1-O2-C3-C4 -180°; O2-C3-C4-C5 -61°; C3-C4-C5-N6 180°; C4-C5-N6-C7 71° | 0.64 |
| 4 | C1-O2-C3-C4 -180°; O2-C3-C4-C5 -63°; C3-C4-C5-N6 -170°; C4-C5-N6-C7 171° | 0.76 |
| 5 | C1-O2-C3-C4 -180°; O2-C3-C4-C5 -179°; C3-C4-C5-N6 -173°; C4-C5-N6-C7 -66° | 1.18 |